Conformers, computed (gas phase, atoms numbered as in the SMILES, hydrogens last, machine-learned potential, ±0.1 kcal/mol)

**CP(C)/C(CC(C)(C)C)=N/O**

conformer  shape                                                                       ΔE (kcal/mol)
1          C1-P2-C4-C5 70°; P2-C4-C5-C6 89°; C4-C5-C6-C7 61°; C4-N10-O11-H29 -178°     0.00
2          C1-P2-C4-C5 -56°; P2-C4-C5-C6 -80°; C4-C5-C6-C7 71°; C4-N10-O11-H29 178°    0.12
3          C1-P2-C4-C5 120°; P2-C4-C5-C6 89°; C4-C5-C6-C7 -178°; C4-N10-O11-H29 -179°  1.08
4          C1-P2-C4-C5 175°; P2-C4-C5-C6 97°; C4-C5-C6-C7 111°; C4-N10-O11-H29 -178°   2.12

**CP(C)/C(CC(F)F)=N/O**

conformer  shape                                                                      ΔE (kcal/mol)
1          C1-P2-C4-C5 -70°; P2-C4-C5-C6 118°; C4-C5-C6-F7 -64°; C4-N9-O10-H20 -178°  0.00
2          C1-P2-C4-C5 171°; P2-C4-C5-C6 102°; C4-C5-C6-F7 178°; C4-N9-O10-H20 -178°  0.84
3          C1-P2-C4-C5 57°; P2-C4-C5-C6 112°; C4-C5-C6-F7 -63°; C4-N9-O10-H20 -179°   1.64